**Conformers (calculated, gas phase, atoms numbered as in the SMILES, hydrogens last, from a machine-learned potential, ±0.4 kJ/mol)**

CC(=O)CC(=O)O/N=C/[S@@](C)=O

conformer: shape | ΔE (kJ/mol)
1: C1-C2-C4-C5 37°; C2-C4-C5-O6 -115°; C4-C5-O7-N8 -5°; C5-O7-N8-C9 178°; N8-C9-S10-C11 22° | 0.00
2: C1-C2-C4-C5 -36°; C2-C4-C5-O6 114°; C4-C5-O7-N8 8°; C5-O7-N8-C9 -177°; N8-C9-S10-C11 27° | 0.13
3: C1-C2-C4-C5 -75°; C2-C4-C5-O6 73°; C4-C5-O7-N8 178°; C5-O7-N8-C9 -179°; N8-C9-S10-C11 24° | 2.53
4: C1-C2-C4-C5 -75°; C2-C4-C5-O6 50°; C4-C5-O7-N8 -179°; C5-O7-N8-C9 178°; N8-C9-S10-C11 23° | 2.92
5: C1-C2-C4-C5 70°; C2-C4-C5-O6 -3°; C4-C5-O7-N8 180°; C5-O7-N8-C9 177°; N8-C9-S10-C11 28° | 3.25

CC(=O)CC(=O)O/N=C\[S@@](C)=O

1: C1-C2-C4-C5 -173°; C2-C4-C5-O6 -111°; C4-C5-O7-N8 5°; C5-O7-N8-C9 -162°; N8-C9-S10-C11 76° | 0.00
2: C1-C2-C4-C5 -177°; C2-C4-C5-O6 104°; C4-C5-O7-N8 -178°; C5-O7-N8-C9 -163°; N8-C9-S10-C11 79° | 1.38
3: C1-C2-C4-C5 -89°; C2-C4-C5-O6 91°; C4-C5-O7-N8 173°; C5-O7-N8-C9 -175°; N8-C9-S10-C11 77° | 2.72
4: C1-C2-C4-C5 166°; C2-C4-C5-O6 113°; C4-C5-O7-N8 -2°; C5-O7-N8-C9 171°; N8-C9-S10-C11 77° | 4.26